Computed isomers (gas phase, 298.15 K)

C17H28N4O3 (±1.4 kJ/mol)

isomer	ΔH relative to the lowest isomer listed (kJ/mol)
COCN(CC=O)c1nnc(O[C@H]2CC[C@@H]3CCCC[C@@H]3CC2)[nH]1	10
COCN(CC=O)c1nnc(O[C@@H]2CC[C@@H]3CCCC[C@@H]3CC2)[nH]1	9
COCN(CC=O)c1nnc(OC2CC[C@H]3CCCC[C@@H]3CC2)[nH]1	0

C4H11NSi (±0.7 kJ/mol)

isomer	ΔH relative to the lowest isomer listed (kJ/mol)
NC[C@H]1C[C@H]1[SiH3]	3
NC[C@H]1C[C@@H]1[SiH3]	0

C7H9N (±0.8 kJ/mol)

isomer	ΔH relative to the lowest isomer listed (kJ/mol)
C=CC/C=C\CC#N	8
C=CC/C=C/CC#N	0

C15H22N4O4 (±1.4 kJ/mol)

isomer	ΔH relative to the lowest isomer listed (kJ/mol)
CN[C@H]1[C@H](OC(=O)c2cc(C(C)=O)ncn2)[C@H](N(C)C)O[C@H]1C	9
CN[C@H]1[C@H](OC(=O)c2cc(C(C)=O)ncn2)[C@@H](N(C)C)O[C@H]1C	5
CN[C@H]1[C@H](OC(=O)c2cc(C(C)=O)ncn2)[C@H](N(C)C)O[C@@H]1C	4
CN[C@H]1[C@H](OC(=O)c2cc(C(C)=O)ncn2)[C@@H](N(C)C)O[C@@H]1C	0